# Computed electron affinities of radicals (isolated molecules, 298.15 K, machine-learned potential, ±0.6 kcal/mol)

radical: anion | electron affinity (kcal/mol)
CSc1cccc(Cc2ccc([NH])cc2)c1: CSc1cccc(Cc2ccc([NH-])cc2)c1 | 42.1
[CH2]S(=O)(=O)c1cccc(C[Si](C)(C)C)c1: [CH2-]S(=O)(=O)c1cccc(C[Si](C)(C)C)c1 | 54.3
Cc1ccc(-c2cccc([CH]C#N)c2)cc1: Cc1ccc(-c2cccc([CH-]C#N)c2)cc1 | 47.3